Conformers (computed, isolated molecules, atoms numbered as in the SMILES, hydrogens last, from a machine-learned potential, ±0.1 kcal/mol)

**C1C[C@@H]2NCCO[C@H]3OCN[C@@]32C1**

| conformer | shape | ΔE (kcal/mol) |
| --- | --- | --- |
| 1 | differs in other angles | 0.00 |
| 2 | differs in other angles | 1.84 |
| 3 | differs in other angles | 3.83 |
| 4 | differs in other angles | 7.60 |

**C1C[C@@H]2NCN(CO[C@@]34CCCN[C@@H]3CNCC4)[C@H]2C1**

| conformer | shape | ΔE (kcal/mol) |
| --- | --- | --- |
| 1 | C5-N6-C7-O8 64°; N6-C7-O8-C9 82°; C7-O8-C9-C10 59°; O8 on C9 axial; C18 on C9 equatorial; C15 on C14 axial; O8 on C9 equatorial; C10 on C9 axial; N13 on C14 equatorial | 0.00 |
| 2 | C5-N6-C7-O8 -65°; N6-C7-O8-C9 -93°; C7-O8-C9-C10 169°; O8 on C9 axial; C18 on C9 equatorial; C15 on C14 axial; O8 on C9 equatorial; C10 on C9 axial; N13 on C14 equatorial | 2.94 |
| 3 | C5-N6-C7-O8 -173°; N6-C7-O8-C9 157°; C7-O8-C9-C10 54°; O8 on C9 axial; C18 on C9 equatorial; C15 on C14 axial; O8 on C9 equatorial; C10 on C9 axial; N13 on C14 equatorial | 3.42 |
| 4 | C5-N6-C7-O8 -60°; N6-C7-O8-C9 -167°; C7-O8-C9-C10 -163° | 4.07 |
| 5 | C5-N6-C7-O8 -67°; N6-C7-O8-C9 175°; C7-O8-C9-C10 177°; O8 on C9 axial; C18 on C9 equatorial; C15 on C14 axial; O8 on C9 equatorial; C10 on C9 axial; N13 on C14 equatorial | 4.26 |